Reaction enthalpies from bond strengths, computed (isolated molecules, 298.15 K, bond dissociation enthalpies in kJ/mol, machine-learned potential, ±2 kJ/mol)

C=COC(=O)CC(=O)O + F → O=C(O)F + C=COC(C)=O: ΔH 8.1 kJ/mol
  broken: C-C in C=COC(=O)CC(=O)O 358.1, F-H in F 570.3
  formed: C-F in O=C(O)F 508.9, C-H in C=COC(C)=O 411.4